One bond to hydrogen stretched or pressed, calculated positions (Å) and forces (eV/Å, ±0.009). Atoms in the order of the SMILES, hydrogens last

molecule                bond    relaxed length (Å)  length (Å)  force on H, away from its neighbour (eV/Å)  energy above the relaxed shape (eV)
CO/C(Cc1ccncc1)=N\CCCO  C4–H20  1.088               1.415       -4.494                                      0.996

**CO/C(Cc1ccncc1)=N\CCCO**

atom  x (Å)   y (Å)   z (Å)   Fx (eV/Å)  Fy (eV/Å)  Fz (eV/Å)
C1    -1.129  1.533   -2.092  -0.001     0.041      -0.047
O2    -1.072  0.234   -1.510  0.017      0.048      0.026
C3    -0.764  0.101   -0.198  0.014      -0.181     0.395
C4    -0.367  1.311   0.599   0.047      -0.893     3.486
C5    1.021   1.811   0.272   -0.158     -0.171     0.269
C6    2.068   0.932   0.016   0.033      -0.018     -0.040
C7    3.329   1.449   -0.258  -0.028     -0.036     -0.022
N8    3.610   2.754   -0.292  0.000      0.006      0.016
C9    2.600   3.589   -0.039  -0.011     -0.027     -0.014
C10   1.305   3.172   0.241   -0.021     0.070      0.013
N11   -0.776  -1.045  0.345   -0.015     -0.052     -0.039
C12   -1.156  -2.192  -0.479  0.005      -0.010     -0.015
C13   -0.973  -3.489  0.295   -0.009     -0.007     -0.019
C14   -1.712  -3.504  1.625   0.026      0.017      0.008
O15   -1.092  -2.685  2.599   -0.004     -0.019     0.012
H16   -1.350  1.371   -3.142  0.007      -0.002     0.013
H17   -1.927  2.126   -1.648  -0.009     0.004      0.008
H18   -0.179  2.055   -1.998  -0.005     -0.003     -0.004
H19   -1.086  2.119   0.461   -0.006     -0.063     0.265
H20   -0.419  0.919   1.958   0.131      1.251      -4.315
H21   1.907   -0.138  0.030   0.003      0.018      0.018
H22   4.156   0.781   -0.463  -0.007     0.006      0.005
H23   2.838   4.645   -0.065  0.001      0.017      -0.003
H24   0.531   3.904   0.434   0.005      -0.009     0.004
H25   -2.204  -2.082  -0.774  -0.006     0.002      -0.001
H26   -0.573  -2.208  -1.402  0.001      -0.009     -0.006
H27   0.087   -3.665  0.484   0.002      0.004      0.008
H28   -1.336  -4.312  -0.326  0.003      0.007      -0.001
H29   -2.753  -3.196  1.467   -0.015     0.001      -0.006
H30   -1.728  -4.513  2.034   0.001      -0.009     0.001
H31   -0.865  -1.866  2.140   -0.005     0.019      -0.014